Calculated conformers (gas phase, atoms numbered as in the SMILES, hydrogens last, ±0.1 kcal/mol)

**COP(=O)(CCCSC)OC**

{"conformer": "1", "shape": "C1-O2-P3-O4 34°; O2-P3-C5-C6 179°; P3-C5-C6-C7 -170°; C5-C6-C7-S8 60°; C6-C7-S8-C9 62°", "energy_above_the_lowest_kcal_per_mol": 0.00}
{"conformer": "2", "shape": "C1-O2-P3-O4 -48°; O2-P3-C5-C6 -49°; P3-C5-C6-C7 -169°; C5-C6-C7-S8 64°; C6-C7-S8-C9 68°", "energy_above_the_lowest_kcal_per_mol": 0.37}
{"conformer": "3", "shape": "C1-O2-P3-O4 46°; O2-P3-C5-C6 41°; P3-C5-C6-C7 62°; C5-C6-C7-S8 61°; C6-C7-S8-C9 -168°", "energy_above_the_lowest_kcal_per_mol": 0.44}
{"conformer": "4", "shape": "C1-O2-P3-O4 49°; O2-P3-C5-C6 167°; P3-C5-C6-C7 69°; C5-C6-C7-S8 -174°; C6-C7-S8-C9 -68°", "energy_above_the_lowest_kcal_per_mol": 1.06}
{"conformer": "5", "shape": "C1-O2-P3-O4 49°; O2-P3-C5-C6 51°; P3-C5-C6-C7 176°; C5-C6-C7-S8 179°; C6-C7-S8-C9 70°", "energy_above_the_lowest_kcal_per_mol": 1.20}

**C=C/C=C(\C(=O)C#N)[Si](C)(C)C**

{"conformer": "1", "shape": "C1-C2-C3-C4 180°; C3-C4-C5-O6 -161°; C3-C4-Si9-C10 -130°", "energy_above_the_lowest_kcal_per_mol": 0.00}
{"conformer": "2", "shape": "C1-C2-C3-C4 39°; C3-C4-C5-O6 -139°; C3-C4-Si9-C10 104°", "energy_above_the_lowest_kcal_per_mol": 2.48}
{"conformer": "3", "shape": "C1-C2-C3-C4 42°; C3-C4-C5-O6 66°; C3-C4-Si9-C10 -21°", "energy_above_the_lowest_kcal_per_mol": 5.44}

**CN1C[C@@H](S(N)(=O)=O)[C@H]2CCC[C@@]21NN**

{"conformer": "1", "shape": "C3-C4-S5-N6 -62°; C4-S5-N6-H22 -114°; C12-C13-N14-N15 -84°; C13-N14-N15-H32 88°; hydrogen bond N14-H···O8 2.05 Å; hydrogen bond N15-H···N2 2.26 Å", "energy_above_the_lowest_kcal_per_mol": 0.00}
{"conformer": "2", "shape": "C3-C4-S5-N6 -64°; C4-S5-N6-H22 -110°; C12-C13-N14-N15 -64°; C13-N14-N15-H32 145°; hydrogen bond N14-H···O8 2.06 Å", "energy_above_the_lowest_kcal_per_mol": 0.09}
{"conformer": "3", "shape": "C3-C4-S5-N6 -53°; C4-S5-N6-H22 116°; C12-C13-N14-N15 -33°; C13-N14-N15-H32 98°; hydrogen bond N14-H···O7 2.15 Å", "energy_above_the_lowest_kcal_per_mol": 1.70}
{"conformer": "4", "shape": "C3-C4-S5-N6 56°; C4-S5-N6-H22 102°; C12-C13-N14-N15 -59°; C13-N14-N15-H32 -29°", "energy_above_the_lowest_kcal_per_mol": 1.88}
{"conformer": "5", "shape": "C3-C4-S5-N6 -173°; C4-S5-N6-H22 67°; C12-C13-N14-N15 -29°; C13-N14-N15-H32 102°; hydrogen bond N14-H···O8 2.06 Å", "energy_above_the_lowest_kcal_per_mol": 2.65}

**CN1C[C@@H](S(N)(=O)=O)[C@H]2CCC[C@]21NN**

{"conformer": "1", "shape": "C3-C4-S5-N6 -73°; C4-S5-N6-H22 125°; C12-C13-N14-N15 -167°; C13-N14-N15-H32 -54°", "energy_above_the_lowest_kcal_per_mol": 0.00}
{"conformer": "2", "shape": "C3-C4-S5-N6 50°; C4-S5-N6-H22 -119°; C12-C13-N14-N15 -167°; C13-N14-N15-H32 41°", "energy_above_the_lowest_kcal_per_mol": 0.04}
{"conformer": "3", "shape": "C3-C4-S5-N6 52°; C4-S5-N6-H22 112°; C12-C13-N14-N15 74°; C13-N14-N15-H32 -160°", "energy_above_the_lowest_kcal_per_mol": 0.38}
{"conformer": "4", "shape": "C3-C4-S5-N6 -70°; C4-S5-N6-H22 122°; C12-C13-N14-N15 84°; C13-N14-N15-H32 38°", "energy_above_the_lowest_kcal_per_mol": 0.88}
{"conformer": "5", "shape": "C3-C4-S5-N6 180°; C4-S5-N6-H22 112°; C12-C13-N14-N15 -171°; C13-N14-N15-H32 -154°; hydrogen bond N15-H···N2 2.22 Å", "energy_above_the_lowest_kcal_per_mol": 1.43}

**C[S@@](=O)C(=O)C=O**

{"conformer": "1", "shape": "C1-S2-C4-O5 -114°; S2-C4-C6-O7 -5°", "energy_above_the_lowest_kcal_per_mol": 0.00}
{"conformer": "2", "shape": "C1-S2-C4-O5 47°; S2-C4-C6-O7 155°", "energy_above_the_lowest_kcal_per_mol": 2.03}

**CCc1c(OC(=O)c2noc(NC(C)=O)n2)n[nH]c1C**

{"conformer": "1", "shape": "C1-C2-C3-C4 -68°; C3-C4-O5-C6 -74°; C4-O5-C6-O7 -2°; O5-C6-C8-N9 -11°; O10-C11-N12-C13 -179°", "energy_above_the_lowest_kcal_per_mol": 0.00}
{"conformer": "2", "shape": "C1-C2-C3-C4 67°; C3-C4-O5-C6 72°; C4-O5-C6-O7 1°; O5-C6-C8-N9 6°; O10-C11-N12-C13 180°", "energy_above_the_lowest_kcal_per_mol": 0.00}
{"conformer": "3", "shape": "C1-C2-C3-C4 62°; C3-C4-O5-C6 68°; C4-O5-C6-O7 1°; O5-C6-C8-N9 5°; O10-C11-N12-C13 179°", "energy_above_the_lowest_kcal_per_mol": 0.06}
{"conformer": "4", "shape": "C1-C2-C3-C4 -105°; C3-C4-O5-C6 73°; C4-O5-C6-O7 2°; O5-C6-C8-N9 4°; O10-C11-N12-C13 1°", "energy_above_the_lowest_kcal_per_mol": 1.07}